Calculated enthalpies of isomers of C12H20OSi (isolated molecules, 298.15 K, ±0.03 eV)

isomer: enthalpy above the lowest of these (eV)
CC(C)c1ccc([Si](C)(C)C)cc1O: 0.000
Cc1ccc(CO[SiH2]C(C)(C)C)cc1: 0.211
C[Si](C)(C)c1cccc(CCCO)c1: 0.258
C[Si](C)(C)[C@H](CCO)c1ccccc1: 0.288
CC[Si](C)(C)c1ccc(C)c(OC)c1: 0.568
COCc1cccc(C[Si](C)(C)C)c1: 0.587
COC[C@H](c1ccccc1)[Si](C)(C)C: 0.670
Cc1ccc(COC[Si](C)(C)C)cc1: 0.728